Calculated enthalpies of isomers (isolated molecules, 298.15 K)

**C8H16N2O2Si (±2 kJ/mol)**

isomer                                    relative enthalpy (kJ/mol)
C=C[C@@H](N/C=C/[Si](C)(C)C)[N+](=O)[O-]  394
C=C[C@@H](N/C=C\[N+](=O)[O-])[Si](C)(C)C  390
COC(=O)[C@@](N)(C#N)C[Si](C)(C)C          54
CC(=O)NC[C@@](O)(C#N)[Si](C)(C)C          19
C[Si](C)(C)C[C@@](N)(C#N)CC(=O)O          0

**C5H9NO3S (±0.8 kJ/mol)**

isomer                            relative enthalpy (kJ/mol)
CC(=O)O[C@@H]1N[C@@H]1[S@@](C)=O  14
CC(=O)O[C@@H]1N[C@@H]1[S@](C)=O   12
CC(=O)O[C@@H]1N[C@H]1[S@](C)=O    0
CC(=O)O[C@@H]1N[C@H]1[S@@](C)=O   0

**C13H18O2 (±3 kJ/mol)**

isomer                relative enthalpy (kJ/mol)
COC(=O)CCCCCc1ccccc1  41
CC(=O)OCCCCCc1ccccc1  27
O=C(O)CCCCCCc1ccccc1  0

**C8H11FS (±0.8 kJ/mol)**

isomer                    relative enthalpy (kJ/mol)
C=C[C@@H](S/C=C/F)C(=C)C  2
C=C[C@@H](S/C=C\F)C(=C)C  0

**C10H17ClO (±0.9 kJ/mol)**

isomer                        relative enthalpy (kJ/mol)
C=C[C@@H](CCl)O/C=C\C(C)(C)C  4
C=C[C@@H](CCl)O/C=C/C(C)(C)C  0

**C8H14O2S (±0.9 kJ/mol)**

isomer                         relative enthalpy (kJ/mol)
C=C(C)C[C@@H](CC=O)[S@](C)=O   6
C=C(C)C[C@@H](CC=O)[S@@](C)=O  0

**C11H16F2N4S2 (±1.2 kJ/mol)**

isomer                                                        relative enthalpy (kJ/mol)
C#C[C@@H]1C[C@@H](N[C@]2(NN)S[C@@H]3S[C@@H]3[C@H]2C(F)F)CN1   3
C#C[C@@H]1C[C@H](N[C@@]2(NN)S[C@@H]3S[C@@H]3[C@H]2C(F)F)CN1   2
C#C[C@@H]1C[C@@H](N[C@@]2(NN)S[C@@H]3S[C@@H]3[C@H]2C(F)F)CN1  1
C#C[C@@H]1C[C@@H](N[C@@]2(NN)S[C@H]3S[C@H]3[C@@H]2C(F)F)CN1   0

**C5H8O2S (±1.5 kJ/mol)**

isomer               relative enthalpy (kJ/mol)
C[S@@](=O)/C=C/CC=O  152
O=CC[C@@H](C=O)CS    46
CC(=O)CSCC=O         29
CCC(=O)SCC=O         0